Computed reaction enthalpies from bond strengths (gas phase, 298.15 K, bond dissociation enthalpies in kcal/mol, from a machine-learned potential, ±0.5 kcal/mol)

O=C1CC(C(=O)O)N1 + F → O=C1NC(C(=O)O)C1F + [H][H]
Broken: C-H in O=C1CC(C(=O)O)N1 101.1, F-H in F 136.3
Formed: C-F in O=C1NC(C(=O)O)C1F 108.7, H-H in [H][H] 104.1
ΔH = 237.4 - 212.8 = 24.6 kcal/mol